# Conformers of O=C(Nc1ccoc1)N[C@H]1CC[C@H](CCO)C1 (computed, isolated molecules, atoms numbered as in the SMILES, hydrogens last, from a machine-learned potential, ±0.1 kcal/mol)

| conformer | shape | ΔE (kcal/mol) |
| --- | --- | --- |
| 1 | O1-C2-N3-C4 0°; C2-N3-C4-C5 -6°; O1-C2-N9-C10 164°; C2-N9-C10-C11 175°; C12-C13-C14-C15 -64°; hydrogen bond N3-H···O16 2.12 Å | 0.00 |
| 2 | O1-C2-N3-C4 -4°; C2-N3-C4-C5 -178°; O1-C2-N9-C10 -11°; C2-N9-C10-C11 170°; C12-C13-C14-C15 60° | 0.23 |
| 3 | O1-C2-N3-C4 2°; C2-N3-C4-C5 178°; O1-C2-N9-C10 11°; C2-N9-C10-C11 74°; C12-C13-C14-C15 61° | 0.53 |
| 4 | O1-C2-N3-C4 -173°; C2-N3-C4-C5 -149°; O1-C2-N9-C10 -11°; C2-N9-C10-C11 172°; C12-C13-C14-C15 -178° | 0.71 |
| 5 | O1-C2-N3-C4 3°; C2-N3-C4-C5 177°; O1-C2-N9-C10 11°; C2-N9-C10-C11 71°; C12-C13-C14-C15 63° | 1.10 |